# Isomers (calculated, gas phase, 298.15 K)

## C9H10F3N3O2S2 (±0.3 kcal/mol)

isomer: relative enthalpy (kcal/mol)
CC[C@]1(C(=O)Oc2nnns2)C[C@@H](C(F)(F)F)CS1: 1.3
CC[C@]1(C(=O)Oc2nnns2)C[C@H](C(F)(F)F)CS1: 0.0

## C9H17NO2Si (±0.2 kcal/mol)

C=CC/C=N\OC(=O)C[Si](C)(C)C: 0.5
C=CC/C=N/OC(=O)C[Si](C)(C)C: 0.0

## C6H13N3O2 (±0.5 kcal/mol)

NCC1CCN([N+](=O)[O-])CC1: 94.3
NC[C@H]1CCC[C@H]([N+](=O)[O-])N1: 76.8
CC(=O)NCNCNC(C)=O: 0.0

## C12H14N8OS (±0.3 kcal/mol)

O=C(Cn1nnnc1/N=C\[C@H]1CCNCS1)c1ccnnc1: 2.0
O=C(Cn1nnnc1/N=C/[C@H]1CCNCS1)c1ccnnc1: 0.0

## C10H11NO3 (±0.2 kcal/mol)

COc1ccc(/C(C)=C\[N+](=O)[O-])cc1: 2.1
COc1ccc(/C(C)=C/[N+](=O)[O-])cc1: 0.0

## C6H9BO6 (±0.2 kcal/mol)

O=C(O)C[C@H](O)/C=C/C(=O)B(O)O: 0.5
O=C(O)C[C@H](O)/C=C\C(=O)B(O)O: 0.0

## C3H7Cl2P (±0.3 kcal/mol)

ClCC[P@H]CCl: 4.8
CP(C)C(Cl)Cl: 0.0

## C13H21F3O (±0.3 kcal/mol)

OCC[C@]1(C(F)(F)F)CCC[C@H]2CCCC[C@H]21: 8.4
OCC[C@]1(C(F)(F)F)CCC[C@@H]2CCCC[C@@H]21: 3.0
OCC[C@]1(C(F)(F)F)CCC[C@@H]2CCCC[C@H]21: 1.2
OCC[C@]1(C(F)(F)F)CCC[C@H]2CCCC[C@@H]21: 0.0